## Geometry (computed, isolated molecules, Å, at the energy minimum)

29
C12H13NO3
H -1.174 -0.852 2.895
H 2.765 -2.087 -0.496
C -1.818 -1.524 0.965
C -1.389 -1.833 -0.328
C 1.394 3.026 -1.750
H 0.258 -1.966 -1.693
H -1.354 2.562 0.340
C -0.865 -1.101 1.888
H -3.467 -2.689 1.692
C 0.476 -0.986 1.533
C 2.500 -0.175 -1.316
H -0.619 1.339 -0.747
N 2.170 2.028 -1.928
C 0.897 -1.294 0.244
H 1.574 3.848 -2.431
H -2.113 -2.162 -1.063
H 1.198 -0.647 2.264
C -0.052 -1.724 -0.684
H -3.918 -1.468 0.509
C -0.427 2.164 -0.063
H 2.929 -0.772 0.674
C -3.262 -1.673 1.353
C 0.310 3.283 -0.736
H 0.182 1.763 0.745
O 0.047 4.450 -0.530
O 2.988 -0.407 -2.378
H -3.523 -0.994 2.162
C 2.340 -1.141 -0.166
O 1.952 1.035 -0.954
SMILES: CC(=O)/C=N\OC(=O)Cc1ccc(C)cc1

20
C6H9ClO4
O 0.343 -1.958 1.262
H 1.428 0.335 -0.629
H 1.384 1.138 3.532
C 1.451 0.300 2.847
C 0.296 0.339 1.870
H -1.807 -0.755 -4.134
Cl 3.022 0.432 2.005
O -0.679 -0.619 -2.470
O 0.256 1.605 1.274
C 0.442 -0.818 0.878
H -0.472 1.600 0.636
H -1.860 0.849 -3.347
C -0.543 -0.055 -1.276
H 1.455 -0.642 3.384
H -2.746 -0.511 -2.633
H -0.613 0.131 2.446
C 0.720 -0.493 -0.580
H 1.131 -1.373 -1.065
O -1.348 0.723 -0.811
C -1.859 -0.226 -3.190
SMILES: COC(=O)CC(=O)[C@H](O)CCl

33
C10H15N5O3
C 0.101 1.856 1.117
N 4.525 0.969 0.390
H -3.926 -1.778 -1.863
C -3.708 0.172 -0.008
H -2.996 -0.383 1.946
H -2.444 -1.448 0.659
C 3.584 0.486 1.224
H -2.410 0.712 -1.634
H -4.633 -0.391 0.137
C 2.912 -0.802 0.802
O 3.354 1.035 2.295
C -1.374 0.378 0.874
H -4.112 0.630 -2.058
O 3.245 -0.534 -1.549
H 2.070 -0.957 1.469
N -1.177 1.540 1.464
H -0.925 -1.617 -0.905
C 1.192 -1.511 -0.987
H 4.581 2.381 1.573
H 3.617 -1.625 0.948
O 5.017 2.231 0.714
H -2.785 -1.251 -2.882
C 2.494 -0.870 -0.654
H -3.911 1.202 0.285
N 0.705 0.976 0.349
C -3.326 0.137 -1.478
N -0.251 0.016 0.197
C -0.019 -1.120 -0.583
H 0.601 2.751 1.442
H 4.458 0.797 -0.604
C -2.637 -0.409 0.919
N -3.070 -1.240 -1.911
H 1.246 -2.332 -1.689
SMILES: NCCCc1ncnn1/C=C\C(=O)CC(=O)NO